## Geometry, calculated (isolated molecules, Å, at the energy minimum)

17
C5H9NOS
S -2.49 1.27 -1.50
O 2.18 -2.75 0.62
H 0.27 -3.07 -0.95
H -1.52 2.90 -0.02
N 0.33 -2.16 -0.53
C 1.35 -1.92 0.34
C 1.35 -0.54 0.98
H 0.80 -0.63 1.92
C 0.74 0.54 0.14
H -3.29 1.05 -0.45
C -0.47 1.06 0.36
H -0.34 -1.45 -0.76
C -1.13 2.04 -0.56
H -1.04 0.74 1.22
H 2.39 -0.32 1.23
H -0.43 2.39 -1.31
H 1.30 0.85 -0.74

Structure: NC(=O)C/C=C/CS